Conformers of O=C1OC[C@H](c2ccc([N+](=O)[O-])cc2)[C@@H]1CCl (computed, isolated molecules, atoms numbered as in the SMILES, hydrogens last, ±0.1 kcal/mol)

conformer	shape	relative energy (kcal/mol)
1	C4-C5-C6-C7 -37°; C8-C9-N10-O11 -2°; C5-C15-C16-Cl17 68°	0.00
2	C4-C5-C6-C7 -10°; C8-C9-N10-O11 2°; C5-C15-C16-Cl17 -60°	3.01
3	C4-C5-C6-C7 -41°; C8-C9-N10-O11 179°; C5-C15-C16-Cl17 161°	3.67
4	C4-C5-C6-C7 143°; C8-C9-N10-O11 -179°; C5-C15-C16-Cl17 80°	4.03
5	C4-C5-C6-C7 -175°; C8-C9-N10-O11 -180°; C5-C15-C16-Cl17 180°	5.92